Calculated bond strengths (gas phase, 298.15 K, machine-learned potential, ±0.5 kcal/mol):

C#CCC(C#C)=NC:

| bond | radicals formed | bond dissociation enthalpy (kcal/mol) |
| --- | --- | --- |
| C-C | C#C[CH2] + C#C[C]=NC | 74.2 |
| C-N | C#CCC(=[N])C#C + [CH3] | 78.1 |
| C-H | C#C[CH]C(C#C)=NC + [H] | 81.7 |
| C-H | C#CCC(C#C)=N[CH2] + [H] | 84.9 |
| C-C | [C]#C + C#CC([CH2])=NC | 113.6 |
| C-C | C#CC[C]=NC + [C]#C | 124.0 |
| C-H | [C]#CC(CC#C)=NC + [H] | 132.8 |
| C-H | [C]#CCC(C#C)=NC + [H] | 133.5 |

COc1cc(CN)on1:

| bond | radicals formed | bond dissociation enthalpy (kcal/mol) |
| --- | --- | --- |
| C-O | [CH3] + NCc1cc([O])no1 | 70.5 |
| C-N | [CH2]c1cc(OC)no1 + [NH2] | 73.3 |
| C-H | COc1cc([CH]N)on1 + [H] | 81.3 |
| C-H | [CH2]Oc1cc(CN)on1 + [H] | 99.6 |
| N-H | COc1cc(C[NH])on1 + [H] | 100.8 |
| C-C | COc1c[c]on1 + [CH2]N | 103.6 |
| C-O | C[O] + NCc1c[c]no1 | 107.9 |
| C-H | COc1[c]c(CN)on1 + [H] | 122.1 |

Fc1ccc(S)nc1:

| bond | radicals formed | bond dissociation enthalpy (kcal/mol) |
| --- | --- | --- |
| C-S | Fc1cc[c]nc1 + [SH] | 85.2 |
| S-H | Fc1ccc([S])nc1 + [H] | 85.2 |
| C-H | Fc1[c]nc(S)cc1 + [H] | 108.9 |
| C-H | Fc1c[c]c(S)nc1 + [H] | 113.5 |
| C-H | Fc1[c]cc(S)nc1 + [H] | 114.8 |
| C-F | [F] + Sc1cc[c]cn1 | 125.4 |

OC=CC1CCC1:

| bond | radicals formed | bond dissociation enthalpy (kcal/mol) |
| --- | --- | --- |
| O-H | [O]C=CC1CCC1 + [H] | 81.6 |
| C-H | OC=C[C]1CCC1 + [H] | 84.1 |
| C-H | OC=CC1[CH]CC1 + [H] | 100.9 |
| C-H | OC=CC1C[CH]C1 + [H] | 101.0 |
| C-C | [CH]=CO + [CH]1CCC1 | 103.0 |
| C-O | [OH] + [CH]=CC1CCC1 | 109.1 |
| C-H | O[C]=CC1CCC1 + [H] | 109.4 |
| C-H | OC=[C]C1CCC1 + [H] | 109.6 |

O=C(O)CC[SiH3]:

| bond | radicals formed | bond dissociation enthalpy (kcal/mol) |
| --- | --- | --- |
| C-C | [CH2]C(=O)O + [CH2][SiH3] | 83.1 |
| C-Si | [CH2]CC(=O)O + [SiH3] | 85.6 |
| C-C | O=[C]O + [CH2]C[SiH3] | 90.6 |
| C-H | O=C(O)[CH]C[SiH3] + [H] | 90.8 |
| Si-H | O=C(O)CC[SiH2] + [H] | 92.7 |
| C-H | O=C(O)C[CH][SiH3] + [H] | 98.1 |
| C-O | O=[C]CC[SiH3] + [OH] | 109.2 |
| O-H | [O]C(=O)CC[SiH3] + [H] | 109.7 |

COc1cnc(C)[nH]1:

| bond | radicals formed | bond dissociation enthalpy (kcal/mol) |
| --- | --- | --- |
| C-O | [CH3] + Cc1ncc([O])[nH]1 | 47.0 |
| N-H | COC1=CN=C(C)[N]1 + [H] | 79.7 |
| C-H | [CH2]c1ncc(OC)[nH]1 + [H] | 88.6 |
| C-H | [CH2]Oc1cnc(C)[nH]1 + [H] | 98.7 |
| C-O | C[O] + Cc1nc[c][nH]1 | 106.5 |
| C-C | COc1cn[c][nH]1 + [CH3] | 109.3 |
| C-H | COc1[c]nc(C)[nH]1 + [H] | 118.2 |